Conformers, computed (isolated molecules, atoms numbered as in the SMILES, hydrogens last, ±0.1 kcal/mol):

**FC(F)(F)c1nc(/C=C/c2cnncn2)c[nH]1**

| conformer | shape | ΔE (kcal/mol) |
| --- | --- | --- |
| 1 | F1-C2-C5-N6 -180°; N6-C7-C8-C9 0°; C8-C9-C10-C11 179° | 0.00 |
| 2 | F1-C2-C5-N6 172°; N6-C7-C8-C9 -1°; C8-C9-C10-C11 -5° | 1.69 |
| 3 | F1-C2-C5-N6 61°; N6-C7-C8-C9 180°; C8-C9-C10-C11 -180° | 2.23 |
| 4 | F1-C2-C5-N6 -176°; N6-C7-C8-C9 -175°; C8-C9-C10-C11 2° | 2.49 |

**CO/C(CC(N)=O)=N\CS(C)(=O)=O**

| conformer | shape | ΔE (kcal/mol) |
| --- | --- | --- |
| 1 | C1-O2-C3-C4 -2°; O2-C3-C4-C5 -74°; C3-C4-C5-N6 -24°; C4-C5-N6-H19 2°; C3-N8-C9-S10 102°; hydrogen bond N6-H···O13 2.01 Å | 0.00 |
| 2 | C1-O2-C3-C4 3°; O2-C3-C4-C5 73°; C3-C4-C5-N6 28°; C4-C5-N6-H19 0°; C3-N8-C9-S10 -78°; hydrogen bond N6-H···O13 2.01 Å | 3.12 |
| 3 | C1-O2-C3-C4 11°; O2-C3-C4-C5 80°; C3-C4-C5-N6 61°; C4-C5-N6-H19 -175°; C3-N8-C9-S10 94° | 3.48 |

**C#CCC[C@@H](O)C=O**

| conformer | shape | ΔE (kcal/mol) |
| --- | --- | --- |
| 1 | C2-C3-C4-C5 65°; C3-C4-C5-O6 61°; C4-C5-O6-H15 124°; C4-C5-C7-O8 -122°; hydrogen bond O6-H···O8 2.05 Å | 0.00 |
| 2 | C2-C3-C4-C5 -71°; C3-C4-C5-O6 -59°; C4-C5-O6-H15 135°; C4-C5-C7-O8 -132°; hydrogen bond O6-H···O8 2.03 Å | 0.28 |
| 3 | C2-C3-C4-C5 -180°; C3-C4-C5-O6 59°; C4-C5-O6-H15 125°; C4-C5-C7-O8 -123°; hydrogen bond O6-H···O8 2.05 Å | 0.63 |
| 4 | C2-C3-C4-C5 179°; C3-C4-C5-O6 -59°; C4-C5-O6-H15 129°; C4-C5-C7-O8 -126°; hydrogen bond O6-H···O8 2.06 Å | 0.93 |
| 5 | C2-C3-C4-C5 -54°; C3-C4-C5-O6 174°; C4-C5-O6-H15 125°; C4-C5-C7-O8 -121°; hydrogen bond O6-H···O8 2.04 Å | 1.84 |

16
C#CCC[C@@H](O)C=O conformer 1, 0.00 kcal/mol
C -0.304 0.559 2.997
C 0.299 0.789 1.979
C 1.018 1.023 0.728
C 0.860 -0.142 -0.251
C -0.586 -0.289 -0.710
O -1.011 0.866 -1.384
C -0.729 -1.497 -1.596
O -1.155 -1.416 -2.723
H -0.832 0.377 3.900
H 2.075 1.177 0.946
H 0.645 1.934 0.260
H 1.485 0.038 -1.126
H 1.190 -1.068 0.225
H -1.214 -0.461 0.174
H -1.320 0.572 -2.251
H -0.421 -2.463 -1.166

16
C#CCC[C@@H](O)C=O conformer 2, 0.28 kcal/mol
C 0.381 1.803 -1.941
C 0.488 0.650 -1.602
C 0.575 -0.742 -1.167
C -0.538 -1.122 -0.190
C -0.390 -0.484 1.186
O 0.823 -0.862 1.777
C -0.517 1.022 1.182
O 0.285 1.720 1.756
H 0.305 2.819 -2.236
H 1.540 -0.918 -0.693
H 0.522 -1.389 -2.043
H -1.512 -0.855 -0.606
H -0.529 -2.202 -0.047
H -1.236 -0.832 1.798
H 1.203 -0.052 2.145
H -1.399 1.445 0.681

16
C#CCC[C@@H](O)C=O conformer 3, 0.63 kcal/mol
C 1.530 -0.857 -3.163
C 0.843 -0.292 -2.350
C 0.032 0.369 -1.330
C 0.311 -0.187 0.065
C -0.544 0.515 1.113
O -1.909 0.363 0.834
C -0.226 -0.023 2.484
O -1.078 -0.499 3.195
H 2.128 -1.351 -3.887
H 0.238 1.442 -1.346
H -1.025 0.244 -1.560
H 1.368 -0.058 0.308
H 0.092 -1.256 0.082
H -0.282 1.583 1.122
H -2.304 -0.025 1.627
H 0.826 0.032 2.806

16
C#CCC[C@@H](O)C=O conformer 4, 0.93 kcal/mol
C 2.202 -2.518 -1.091
C 1.293 -1.746 -0.917
C 0.214 -0.792 -0.679
C 0.647 0.324 0.271
C -0.464 1.340 0.518
O -0.879 1.937 -0.680
C -1.635 0.698 1.218
O -2.757 0.758 0.775
H 2.995 -3.204 -1.257
H -0.649 -1.325 -0.273
H -0.102 -0.353 -1.624
H 0.968 -0.097 1.226
H 1.503 0.850 -0.151
H -0.079 2.103 1.208
H -1.842 1.852 -0.706
H -1.416 0.173 2.162

**CO[C@@]1(SCS(N)(=O)=O)OCC[C@@H]1S(=O)(=O)[C@H](F)OC#CC(C)=O**

| conformer | shape | ΔE (kcal/mol) |
| --- | --- | --- |
| 1 | C1-O2-C3-S4 -69°; O2-C3-S4-C5 -50°; C3-S4-C5-S6 121°; S4-C5-S6-N7 52°; C5-S6-N7-H30 -67° | 0.00 |
| 2 | C1-O2-C3-S4 -71°; O2-C3-S4-C5 140°; C3-S4-C5-S6 153°; S4-C5-S6-N7 -70°; C5-S6-N7-H30 -55° | 0.91 |
| 3 | C1-O2-C3-S4 68°; O2-C3-S4-C5 42°; C3-S4-C5-S6 -127°; S4-C5-S6-N7 -56°; C5-S6-N7-H30 116°; hydrogen bond N7-H···O24 1.95 Å | 1.38 |
| 4 | C1-O2-C3-S4 -70°; O2-C3-S4-C5 151°; C3-S4-C5-S6 -124°; S4-C5-S6-N7 61°; C5-S6-N7-H30 -63° | 2.42 |
| 5 | C1-O2-C3-S4 174°; O2-C3-S4-C5 50°; C3-S4-C5-S6 74°; S4-C5-S6-N7 -93°; C5-S6-N7-H30 89°; hydrogen bond N7-H···O10 2.13 Å | 3.07 |

**CO[C@@]1(SCS(N)(=O)=O)OCC[C@H]1S(=O)(=O)[C@H](F)OC#CC(C)=O**

| conformer | shape | ΔE (kcal/mol) |
| --- | --- | --- |
| 1 | C1-O2-C3-S4 -63°; O2-C3-S4-C5 -54°; C3-S4-C5-S6 90°; S4-C5-S6-N7 -93°; C5-S6-N7-H30 126°; hydrogen bond N7-H···O24 1.98 Å | 0.00 |
| 2 | C1-O2-C3-S4 -65°; O2-C3-S4-C5 -58°; C3-S4-C5-S6 -103°; S4-C5-S6-N7 161°; C5-S6-N7-H30 -88° | 0.04 |
| 3 | C1-O2-C3-S4 -74°; O2-C3-S4-C5 157°; C3-S4-C5-S6 92°; S4-C5-S6-N7 175°; C5-S6-N7-H30 116° | 0.65 |
| 4 | C1-O2-C3-S4 -76°; O2-C3-S4-C5 155°; C3-S4-C5-S6 92°; S4-C5-S6-N7 55°; C5-S6-N7-H30 -63° | 2.89 |
| 5 | C1-O2-C3-S4 -68°; O2-C3-S4-C5 -35°; C3-S4-C5-S6 131°; S4-C5-S6-N7 174°; C5-S6-N7-H30 118° | 3.43 |

**O=CCCCOc1ccccc1**

| conformer | shape | ΔE (kcal/mol) |
| --- | --- | --- |
| 1 | O1-C2-C3-C4 4°; C2-C3-C4-C5 71°; C3-C4-C5-O6 62°; C4-C5-O6-C7 -179°; C5-O6-C7-C8 -179° | 0.00 |
| 2 | O1-C2-C3-C4 -141°; C2-C3-C4-C5 69°; C3-C4-C5-O6 -62°; C4-C5-O6-C7 176°; C5-O6-C7-C8 -176° | 1.18 |
| 3 | O1-C2-C3-C4 3°; C2-C3-C4-C5 70°; C3-C4-C5-O6 173°; C4-C5-O6-C7 -180°; C5-O6-C7-C8 177° | 1.34 |
| 4 | O1-C2-C3-C4 119°; C2-C3-C4-C5 175°; C3-C4-C5-O6 -63°; C4-C5-O6-C7 178°; C5-O6-C7-C8 1° | 1.50 |
| 5 | O1-C2-C3-C4 -123°; C2-C3-C4-C5 67°; C3-C4-C5-O6 180°; C4-C5-O6-C7 -179°; C5-O6-C7-C8 -1° | 2.00 |